# Computed bonds broken and formed (gas phase, 298.15 K, bond dissociation enthalpies in kJ/mol, ±2 kJ/mol)

CN(C)c1c[nH]c2cc(Cl)ccc12 + [H][H] -> CN(C)c1c[nH]c2ccccc12 + Cl: ΔH -60.8 kJ/mol
  broken: C-Cl in CN(C)c1c[nH]c2cc(Cl)ccc12 407.1, H-H in [H][H] 435.4
  formed: C-H in CN(C)c1c[nH]c2ccccc12 472.2, Cl-H in Cl 431.1